Calculated isomers (gas phase, 298.15 K):

C10H10N2 (±2 kJ/mol)

isomer,enthalpy above the lowest of these (kJ/mol)
Cc1ccc2ccc(N)cc2n1,0
Cc1ccc(-c2cnc[nH]2)cc1,34
c1ccc(Cc2ncc[nH]2)cc1,42
C=Cc1ccc2nc(C)[nH]c2c1,44
N#Cc1ccc(/C=C/CN)cc1,125
C=C/N=C/C=C/c1ccncc1,203

C15H19NO (±1.1 kJ/mol)

isomer,enthalpy above the lowest of these (kJ/mol)
C=C(CO/C=C\c1ccc(N)cc1)C1CCC1,0
C=C(CO/C=C/c1ccc(N)cc1)C1CCC1,0

C8H7FO (±1.9 kJ/mol)

isomer,enthalpy above the lowest of these (kJ/mol)
O=C(F)Cc1ccccc1,0
CC(=O)c1ccccc1F,45
O=C(CF)c1ccccc1,70
Fc1ccc([C@@H]2CO2)cc1,164
F/C=C\Oc1ccccc1,165
C=C(F)/C=C/c1ccco1,187
FCCC#Cc1ccco1,275
C#C/C(=C\C=C)C(=O)CF,329

C14H18ClF4NOS (±1.3 kJ/mol)

isomer,enthalpy above the lowest of these (kJ/mol)
CC(C)(C)[C@@]1(Cl)Cc2sc(OC(F)(F)F)c(CN)c2[C@@]1(C)F,0
CC(C)(C)[C@@]1(Cl)Cc2sc(OC(F)(F)F)c(CN)c2[C@]1(C)F,10

C6H13O2P (±0.8 kJ/mol)

isomer,enthalpy above the lowest of these (kJ/mol)
COCO/C=C/P(C)C,0
COCO/C=C\P(C)C,5

C8H12 (±0.8 kJ/mol)

isomer,enthalpy above the lowest of these (kJ/mol)
C=C/C=C(\C)C1CC1,0
C=C/C=C(/C)C1CC1,3

C3H4F2O (±1.2 kJ/mol)

isomer,enthalpy above the lowest of these (kJ/mol)
CC(=O)C(F)F,0
O=C(CF)CF,49
FC(F)[C@@H]1CO1,107
FC[C@@H]1O[C@H]1F,117

C6H14N2 (±0.8 kJ/mol)

isomer,enthalpy above the lowest of these (kJ/mol)
C/N=C(\N)CC(C)C,0
C/N=C(/N)CC(C)C,7